Geometry and vibrations, computed (gas phase, Å, at the energy minimum):

CS(=O)(=O)CBC1CCC1, C6H13BO2S

Vibrational wavenumbers, cm⁻¹: 42, 57, 84, 97, 153, 208, 226, 237, 252, 306, 363, 372, 501, 520, 649, 666, 737, 767, 779, 795, 844, 890, 904, 940, 957, 968, 977, 989, 1002, 1047, 1104, 1120, 1131, 1180, 1186, 1219, 1241, 1254, 1264, 1287, 1291, 1352, 1370, 1392, 1414, 1463, 1465, 1489, 1490, 1517, 2639, 3036, 3040, 3062, 3064, 3082, 3094, 3110, 3113, 3117, 3142, 3169, 3175
Zero-point energy: 119.2 kcal/mol
Entropy at 298.15 K (vibrations below 60 cm^-1 counted as 60): 443.9 J/(mol K)
Rotational constants (GHz): 2.844, 0.555, 0.541

23
CS(=O)(=O)CBC1CCC1
H -1.527 -1.874 -2.554
H 1.444 -0.290 3.981
O -1.155 -0.038 2.975
O -0.137 1.812 1.666
C -0.055 0.744 -1.777
H -0.253 1.395 -0.921
H 1.206 -1.143 -1.611
C -1.259 0.364 -2.661
H -2.196 0.474 -2.120
H 2.174 1.057 3.041
C 0.171 -0.822 -1.510
H 0.687 -1.577 1.636
B -0.388 -0.752 -0.089
S -0.016 0.540 2.324
C 1.276 0.680 3.523
H -1.561 -0.689 0.105
H 0.918 1.391 4.264
H 1.602 -0.279 0.834
C 0.607 -0.608 1.136
H -1.340 0.879 -3.614
C -0.775 -1.100 -2.696
H -0.216 -1.315 -3.605
H 0.791 1.152 -2.325

CP(C)c1ccc(OCOCc2nnno2)c(S)n1, C10H13N4O3PS

Vibrational wavenumbers, cm⁻¹: 14, 22, 35, 46, 66, 71, 95, 125, 138, 178, 195, 198, 213, 225, 236, 250, 263, 288, 321, 360, 380, 406, 423, 439, 461, 519, 614, 624, 650, 654, 672, 695, 697, 714, 726, 762, 794, 830, 842, 855, 889, 919, 940, 959, 961, 973, 976, 1022, 1045, 1060, 1084, 1122, 1144, 1160, 1176, 1199, 1249, 1281, 1308, 1313, 1323, 1347, 1390, 1390, 1402, 1440, 1443, 1461, 1463, 1472, 1474, 1486, 1488, 1524, 1592, 1605, 1610, 2729, 3031, 3033, 3056, 3059, 3124, 3125, 3127, 3129, 3130, 3131, 3199, 3217
Zero-point energy: 147.1 kcal/mol
Entropy at 298.15 K (vibrations below 60 cm^-1 counted as 60): 599.5 J/(mol K)
Rotational constants (GHz): 0.554, 0.198, 0.188

32
CP(C)c1ccc(OCOCc2nnno2)c(S)n1
H 4.337 -0.035 -2.951
N 0.680 2.527 1.903
H 1.357 -0.406 -4.111
H 3.933 0.107 -1.238
O 0.174 1.331 2.511
O -1.953 -0.583 2.965
H 1.283 -2.744 -0.001
O -2.176 0.163 0.764
C 3.515 -0.005 -2.237
C -1.914 0.680 3.591
N -1.359 2.892 2.590
P 2.578 -1.581 -2.346
C 0.722 -1.858 -0.262
C -1.049 1.667 2.876
H 2.678 -1.416 -4.754
H -0.665 -2.030 1.375
N 0.447 0.029 -1.692
C -0.605 0.404 -0.984
H -3.708 -0.164 1.982
H -2.911 1.117 3.676
H -2.814 -1.650 1.512
S -1.362 1.896 -1.525
H -2.292 1.944 -0.566
H 1.167 -2.170 -4.237
C -0.380 -1.468 0.498
C -1.069 -0.331 0.123
H -1.510 0.514 4.588
C 1.868 -1.364 -4.025
H 2.870 0.846 -2.457
C -2.727 -0.605 1.803
N -0.222 3.382 1.978
C 1.109 -1.091 -1.351